Electron affinities of radicals (calculated, gas phase, 298.15 K, from a machine-learned potential, ±0.5 kcal/mol):

radical: anion; electron affinity (kcal/mol)
Nc1ccc([C](NC2CO2)C(=O)O)cc1: Nc1ccc([C-](NC2CO2)C(=O)O)cc1; 39.2
Nc1ccc([C](NCCl)C(=O)O)cc1: Nc1ccc([C-](NCCl)C(=O)O)cc1; 42.5
O=C(O)[C](CF)NCCO: O=C(O)[C-](CF)NCCO; 43.6
[NH]c1ccc(C(NC2CO2)C(=O)O)cc1: [NH-]c1ccc(C(NC2CO2)C(=O)O)cc1; 46.3
[NH]c1ccc(C(NCCl)C(=O)O)cc1: [NH-]c1ccc(C(NCCl)C(=O)O)cc1; 46.5
O=C(O)[C](Cl)NC(F)F: O=C(O)[C-](Cl)NC(F)F; 47.9
O=C(O)[C](CF)N[N+](=O)[O-]: O=C(O)[C-](CF)N[N+](=O)[O-]; 65.7
[O]C(=O)C(Cl)NC(F)F: O=C([O-])C(Cl)NC(F)F; 102.1
[O]C(=O)C(CF)N[N+](=O)[O-]: O=C([O-])C(CF)N[N+](=O)[O-]; 106.0